## Reaction enthalpies from bond strengths, calculated (gas phase, 298.15 K, bond dissociation enthalpies in kJ/mol, ±2 kJ/mol)

N=C(CC(F)F)C(F)(F)F + C → CCC(=N)C(F)(F)F + FCF; broken C-C in N=C(CC(F)F)C(F)(F)F 347.9, C-H in C 438.0; formed C-C in CCC(=N)C(F)(F)F 339.9, C-H in FCF 425.1; ΔH 785.9 - 765.0 = 20.9 kJ/mol